Computed tautomeric equilibria (gas phase, 298.15 K, ±0.6 kcal/mol):

tautomer A: tautomer B; ΔH (A to B) (kcal/mol); ΔG (A to B) (kcal/mol); B at equilibrium (%)
- COC(O)=C1CCCCC1C(C)(C)C: COC(=O)C1CCCCC1C(C)(C)C; -28.8; -28.3; >99
- COC(O)=C1CCCCC1C(C)C: COC(=O)C1CCCCC1C(C)C; -28.3; -27.8; >99
- COC(O)=C1CCCCC1=CO: COC(=O)C1CCCCC1C=O; -31.8; -31.9; >99
- COC(O)=C1CCCCC1C=O: COC(=O)C1CCCCC1C=O; -28.7; -28.6; >99
- COC(=O)C1CCCCC1=CO: COC(=O)C1CCCCC1C=O; -9.8; -9.8; >99
- COC(O)=C1CCCCC1Cc1ccccc1: COC(=O)C1CCCCC1Cc1ccccc1; -26.7; -26.8; >99